Acidities, computed (isolated molecules, 298.15 K, from a machine-learned potential, ±2 kJ/mol):

NC(CCl)C(=O)O:

ion formed: atom; deprotonation enthalpy (kJ/mol)
- NC(CCl)C(=O)[O-]: O; 1396

NC(CF)C(=O)O:

- NC(CF)C(=O)[O-]: O; 1403
- N[C-](CF)C(=O)O: C; 1495

NC(Cc1ccc(Cl)cc1)C(=O)O:

- NC(Cc1ccc(Cl)cc1)C(=O)[O-]: O; 1402
- N[C-](Cc1ccc(Cl)cc1)C(=O)O: C; 1512

Nc1ccc(CC(S)C(=O)O)cc1:

- Nc1ccc(CC([S-])C(=O)O)cc1: S; 1391
- Nc1ccc(CC(S)C(=O)[O-])cc1: O; 1401
- Nc1ccc(C[C-](S)C(=O)O)cc1: C; 1478
- [NH-]c1ccc(CC(S)C(=O)O)cc1: N; 1502

O=C(O)C(CCO)C(F)(F)F:

- O=C([O-])C(CCO)C(F)(F)F: O; 1360
- O=C(O)[C-](CCO)C(F)(F)F: C; 1429

O=C(O)C(CCO)Cc1ccccc1:

- O=C([O-])C(CCO)Cc1ccccc1: O; 1385
- O=C(O)[C-](CCO)Cc1ccccc1: C; 1493

O=C(O)C(CCl)Cc1cccs1:

- O=C([O-])C(CCl)Cc1cccs1: O; 1392

O=C(O)C(CF)C(=O)O:

- O=C([O-])C(CF)C(=O)O: O; 1320
- O=C(O)[C-](CF)C(=O)O: C; 1356